Calculated geometry (isolated molecules, Å, at the energy minimum):

19
C7H10NP
C -0.7957 -0.7808 -0.2037
H 2.3100 -2.2420 -1.6715
C -0.6104 1.0170 1.4828
H 1.7076 -2.4880 -0.0318
H -2.2491 -0.3528 1.2705
H 1.0328 -0.3969 -3.4339
C -1.2876 -0.0941 0.8430
H 0.3602 1.3298 1.1012
H -0.3478 0.5649 -2.9039
H 0.6769 -2.8903 -1.4212
C 0.1825 -0.3734 -2.7529
H -1.3955 -1.5984 -0.5982
C 1.4235 -2.1920 -1.0399
H 0.4133 4.3739 4.1665
C -0.5304 2.6290 3.0655
H -0.4842 -1.2039 -2.9900
C -0.0348 3.5585 3.6579
P 0.8005 -0.4630 -1.0242
N -1.1720 1.6023 2.4840

Structure: C#C/N=C/C=C\P(C)C

19
C7H10NP
C 0.3151 -2.4036 1.5014
H -0.6666 2.5693 0.9959
C -2.8747 2.3779 -2.8382
C 2.5384 -1.3303 0.2103
C -1.0489 2.1977 0.0497
H 0.6987 -1.8712 2.3729
H 2.7512 -0.8822 1.1818
H 0.7469 -3.4039 1.4811
C 0.1944 0.1285 0.4000
H -1.0100 0.4885 -1.3013
H -0.7654 -2.5014 1.5885
H 3.0201 -2.3064 0.1601
P 0.7332 -1.5430 -0.0697
C -0.6307 0.8671 -0.3594
C -2.3516 2.6098 -1.7734
H 2.9596 -0.7030 -0.5732
H 0.5536 0.5476 1.3402
N -1.8334 2.9908 -0.5939
H -3.3298 2.1677 -3.7727

Structure: C#C/N=C\C=C\P(C)C

18
C6H10S2
H 1.8310 -2.0119 0.4198
C -0.0558 -1.8800 1.4984
S 1.4933 0.7376 -1.3129
C 1.1454 -1.2437 0.7737
H 0.3295 2.8279 -1.0192
H -1.8325 2.0088 -0.4203
H -0.3190 -2.8358 1.0513
H -0.1333 2.0649 -2.5445
H 0.1380 -2.0316 2.5568
H -1.6891 0.5809 -1.4541
H 1.6904 -0.5752 1.4407
C 0.0584 1.8856 -1.4901
C 0.5166 -0.4387 -0.3429
C -1.1463 1.2432 -0.7789
H 0.0030 -1.1200 -1.0259
S -1.5011 -0.7494 1.2939
H -0.0077 1.1073 1.0210
C -0.5209 0.4303 0.3332

Structure: C1C[C@H]2SCC[C@@H]2S1

35
C12H22S
H -3.0126 3.1813 0.2937
C -0.0796 0.3176 0.4387
C 0.3338 -0.3997 -0.8531
C -2.3007 1.3487 1.1806
H 2.6283 0.8222 0.6908
C 0.8596 0.0317 1.6180
S -2.6570 1.8377 -1.5891
H 0.7286 0.8263 2.3572
C 0.5253 -1.9103 -0.7079
H -0.4304 -2.3673 -0.4351
C 2.7421 -1.3431 0.4702
C -1.0520 1.3110 -2.2650
H -2.0800 -0.4104 0.0105
H 0.5468 -0.8862 2.1180
H -1.8881 1.7936 2.0916
H 0.0371 1.3826 0.2200
H 3.1380 -1.0684 -0.5098
H -0.1083 -0.4876 -2.9308
H 3.5620 -1.8362 0.9939
H -0.2913 2.0229 -1.9391
H 1.1808 -2.6011 1.2455
C 2.3400 -0.0675 1.2560
H -1.3050 2.9201 0.0371
H -1.1881 1.4702 -3.3347
C -1.5454 0.0726 0.8285
C -2.2686 2.4131 0.0839
H 2.0526 -3.2920 -0.0882
C -0.6194 -0.1401 -2.0286
H 2.9142 -0.0307 2.1828
H 0.7692 -2.2978 -1.7009
H -1.5963 -0.6165 1.6744
C 1.6187 -2.3598 0.2771
H -3.3406 1.0968 1.3954
H -1.5140 -0.7600 -1.9375
H 1.3001 0.0264 -1.1442

Structure: C1CC[C@@H]2CCCSCC[C@@H]2CC1

48
C17H25N3O2S
H -0.3595 -2.0234 -0.6157
H 2.3220 -0.4390 1.1393
H 0.9061 1.4063 -0.7611
C -1.4611 1.1878 0.0770
H 5.7192 -1.5960 -1.0102
C -1.4209 -0.9080 -2.1195
H 4.2269 1.0345 -2.7316
O 5.2527 -0.7966 -1.2620
H 1.1096 0.3654 3.0949
C 0.9637 0.4093 -0.3148
H -2.4019 -0.4301 -2.1748
H 4.2167 1.5607 -1.0634
C -3.6968 0.2256 0.7207
N -1.7163 0.1285 2.1484
O -1.2065 -0.2679 4.3306
H -1.9627 -1.5527 -0.1414
H -1.9428 1.3203 -0.8877
C -0.4053 -0.2646 1.6462
H -2.8005 1.8511 1.6528
C 1.6441 -0.5349 -1.3202
C 3.1160 -0.2307 -1.4156
C -2.0113 0.0841 3.4830
H -4.0195 0.3105 3.1428
H 2.4965 1.3040 0.9887
C -0.4065 -0.0395 -2.8543
H -0.4714 0.9891 -2.4921
H 0.3702 1.6658 2.1668
N 3.9058 -1.1921 -1.1209
C 1.7705 0.4913 1.0003
H -1.5225 -1.8633 -2.6394
H -3.5180 0.3032 4.7598
C -0.4872 -0.0068 0.1098
H 1.6455 0.1591 -3.3679
C -4.7148 -0.3202 0.3734
C 3.5993 1.1206 -1.8457
H 1.5842 -1.5451 -0.9146
H -0.9267 2.1064 0.3190
H 2.7671 1.7862 -2.0615
H 0.0485 -1.8308 3.3129
H -0.6773 0.0017 -3.9112
H 1.1470 -1.5015 -3.1802
N -3.2860 0.5120 3.8039
C -1.0694 -1.1984 -0.6584
C -2.4841 0.9164 1.1860
S -0.0263 -2.0192 1.9894
H -5.5995 -0.8135 0.0538
C 0.7423 0.6394 2.1101
C 1.0411 -0.5052 -2.7453

Structure: C#C[C@@H]1C[C@@]23CCCC[C@@H](/C(C)=N/O)[C@@H]2CC[C@@]3(S)N1C(N)=O

48
C17H25N3O2S
C -2.2804 0.8182 -0.1365
H 3.1921 4.2457 1.3845
H 0.3873 2.1610 -0.5372
H -0.1169 -3.8645 0.5339
C 2.2579 -0.4408 -1.9404
H 2.6044 1.0383 -0.4111
C 0.1558 -4.1975 -0.4679
H 2.0117 0.1756 1.2321
C -0.6163 -1.0765 -0.2892
H 0.5719 1.5268 3.2191
H 1.9949 -1.7481 -0.2163
H 3.3427 -0.5339 -2.0243
C 1.6977 -1.6940 -1.2671
H -2.8488 0.5660 2.6659
H 2.1461 -2.5601 -1.7588
H 1.2396 -4.3114 -0.4895
H 0.7288 -0.5437 2.2026
C -0.0082 0.2003 0.3046
N -0.8896 3.8010 3.0410
H -0.0859 -1.3010 -2.3572
C 1.9447 0.8946 -1.2668
H -2.0203 -3.2256 -3.9309
N -1.0730 -3.6826 -2.4007
H -1.4909 4.5473 3.3428
C 0.4927 1.1190 -0.8410
C 0.9600 0.2430 1.4878
O -2.7422 2.8399 2.1296
S -1.9031 -0.3191 2.3231
H 2.2067 1.6928 -1.9651
H -0.1531 0.9849 -1.7108
C 1.6411 2.6509 1.8261
C 0.1694 -1.7769 -1.4119
C -2.0259 -0.5809 -0.7682
C -1.2518 0.8163 0.9757
H -3.2940 0.9473 0.2279
C -0.2956 -3.2097 -1.5004
H -2.7937 -1.2859 -0.4571
C 0.6364 1.6285 2.1336
N -0.6992 1.9958 1.5934
H -2.0595 -0.5307 -1.8553
H 0.0560 4.0608 2.8138
O -1.4686 -2.7073 -3.3420
H 1.8726 -0.4240 -2.9638
H -0.3056 -5.1628 -0.6559
C 2.4625 3.5040 1.5985
H -0.7538 -1.7902 0.5257
H -2.0674 1.6239 -0.8388
C -1.5291 2.8854 2.2427

Structure: C#C[C@@H]1C[C@@]23CCCC[C@@H](/C(C)=N\O)[C@@H]2CC[C@]3(S)N1C(N)=O